Enthalpies of isomers, calculated (gas phase, 298.15 K):

C11H11NO4 (±0.3 kcal/mol):

isomer: enthalpy above the lowest of these (kcal/mol)
CC(=O)O[C@H](O)/C=C\C(=O)c1ccncc1: 1.1
CC(=O)O[C@H](O)/C=C/C(=O)c1ccncc1: 0.0

C10H14N2 (±0.5 kcal/mol):

C=CCC[C@H](N)c1ccncc1: 7.4
C=C(C)[C@H](N)Cc1ccncc1: 3.8
C=CC[C@H](N)Cc1ccncc1: 5.5
C=C[C@H](N)Cc1ccc(N)cc1: 0.0
C=CC[C@H](N)c1ccc(N)cc1: 0.3

C4H7NO2S (±0.18 kcal/mol):

C/C=N/OC(=O)CS: 0.0
C/C=N\OC(=O)CS: 0.5

C12H13N (±0.2 kcal/mol):

Cc1ccc([C@H]2C[C@@H]2CC#N)cc1: 0.2
Cc1ccc([C@H]2C[C@H]2CC#N)cc1: 0.0